**Conformers, calculated (gas phase, atoms numbered as in the SMILES, hydrogens last, from a machine-learned potential, ±0.4 kJ/mol)**

O=N[C@H](CCCO)OC(F)(F)F

conformer,shape,relative energy (kJ/mol)
1,O1-N2-C3-C4 116°; N2-C3-C4-C5 176°; C3-C4-C5-C6 -60°; C4-C5-C6-O7 -53°; C5-C6-O7-H20 -177°,0.00
2,O1-N2-C3-C4 112°; N2-C3-C4-C5 163°; C3-C4-C5-C6 61°; C4-C5-C6-O7 52°; C5-C6-O7-H20 -81°,4.04
3,O1-N2-C3-C4 124°; N2-C3-C4-C5 64°; C3-C4-C5-C6 78°; C4-C5-C6-O7 -64°; C5-C6-O7-H20 -177°,4.31
4,O1-N2-C3-C4 118°; N2-C3-C4-C5 171°; C3-C4-C5-C6 180°; C4-C5-C6-O7 -179°; C5-C6-O7-H20 180°,5.15
5,O1-N2-C3-C4 120°; N2-C3-C4-C5 66°; C3-C4-C5-C6 -179°; C4-C5-C6-O7 -177°; C5-C6-O7-H20 -178°,9.37

FC[C@H]1CCN=N1

conformer,shape,relative energy (kJ/mol)
1,F1-C2-C3-C4 -48°,0.00
2,F1-C2-C3-C4 66°,3.32
3,F1-C2-C3-C4 70°,4.18
4,F1-C2-C3-C4 170°,7.33